## Binding of pairs of molecules (computed, gas phase, best geometry found, against the relaxed molecules far apart, ±0.1 kcal/mol)

pair	energy gained on contact (kcal/mol)
C/C=C(/C)CC with CC=O	4.2
O=C(O)CP with COC	9.5
C=C(C)CC with Cc1ccccc1	3.9
CP(C)[C@@H](O)S with CC	1.9
[Cl-] with Fc1ccccc1	10.9
c1ccsc1 with OC=O	4.9
C=C(C)C[SiH3] with C	1.5
O=C[O-] with CSC	11.8
N#Cc1ccccc1 with Oc1ccccn1	5.0
N#CC[P@@H]CCl with CNC	6.0
COCB(O)O with COC=O	5.8
CB(C)CCO with CC=O	6.5